## Conformers of C[Si](C)(C)/C=C/C=C\C(F)(F)F, computed (isolated molecules, atoms numbered as in the SMILES, hydrogens last, ±0.1 kcal/mol)

{"conformer": "1", "shape": "C1-Si2-C5-C6 1°; C5-C6-C7-C8 -179°; C7-C8-C9-F10 136°", "delta_e_kcal_per_mol": 0.00}
{"conformer": "2", "shape": "C1-Si2-C5-C6 120°; C5-C6-C7-C8 44°; C7-C8-C9-F10 37°", "delta_e_kcal_per_mol": 3.61}